**Heats of reaction (computed, gas phase, 298.15 K, from a machine-learned potential, ±0.6 kcal/mol)**

reaction	reaction enthalpy (kcal/mol)
COCCOC(=N)CC#N + water, O → COCCOC(=N)CC(N)=O	-18.5